A relaxed molecule, computed positions (bohr). Atoms in the order of the SMILES, hydrogens last

22
C7H12O3
C 0.279 -6.798 1.363
C -1.327 -4.884 1.111
C -0.518 -2.207 0.686
O 2.059 -1.908 1.129
O -2.015 -0.733 2.350
C -1.514 1.899 2.202
C -2.288 2.969 -0.307
C -0.744 3.980 -2.031
C 2.073 4.200 -1.758
O 3.350 1.903 -2.439
H -0.400 -8.702 1.653
H 2.294 -6.482 1.295
H -3.350 -5.173 1.195
H -0.943 -1.631 -1.261
H 2.710 -0.703 -0.081
H -2.644 2.741 3.702
H 0.471 2.259 2.613
H -4.285 2.822 -0.743
H -1.546 4.636 -3.799
H 2.787 5.752 -2.908
H 2.625 4.552 0.185
H 2.930 1.503 -4.159

Bonds of each atom but hydrogen, with their lengths:
C1: C2 2.511, H11 2.042, H12 2.041
C2: C1 2.511, C3 2.829, H13 2.045
C3: C2 2.829, O4 2.632, O5 2.680, H14 2.074
O4: C3 2.632, H15 1.828
O5: C3 2.680, C6 2.683
C6: O5 2.683, C7 2.835, H16 2.058, H17 2.059
C7: C6 2.835, C8 2.526, H18 2.049
C8: C7 2.526, C9 2.839, H19 2.049
C9: C8 2.839, O10 2.715, H20 2.059, H21 2.050
O10: C9 2.715, H22 1.815

Double bonds: C1=C2, C7=C8

SMILES: C=C[C@H](O)OC/C=C\CO